Enthalpies of isomers (calculated, gas phase, 298.15 K)

**C5H9NO2 (±1.5 kJ/mol)**

| isomer | enthalpy above the lowest of these (kJ/mol) |
| --- | --- |
| O=C1C[C@H](CO)CN1 | 0 |
| O=CN1CC[C@H](O)C1 | 34 |
| CC(=O)N(C)CC=O | 46 |
| CCO/C=C/C(N)=O | 51 |
| C=CCC(=O)NCO | 52 |
| C/N=C/COC(C)=O | 69 |
| N#CCC(CO)CO | 77 |
| CO/C=C\NC(C)=O | 84 |
| C=C[C@H](N)O/C=C\O | 184 |
| COC/C=C/C=N/O | 293 |
| C=CC[C@H](C)[N+](=O)[O-] | 324 |
| O=[N+]([O-])CC1CCC1 | 354 |

**C10H12N2O3 (±3 kJ/mol)**

| isomer | enthalpy above the lowest of these (kJ/mol) |
| --- | --- |
| CC(=O)NCNc1cccc(C(=O)O)c1 | 0 |
| CC(=O)NCOc1cccc(C(N)=O)c1 | 21 |
| CC(=O)OCC(=O)Nc1cccc(N)c1 | 27 |
| COC(=O)CC(=O)Nc1cccc(N)c1 | 30 |
| COc1ccc(C(N)=O)cc1NC(C)=O | 31 |
| CO[C@H]1CCc2ncnc(C(=O)O)c2C1 | 78 |
| N=C(CCC(=O)O)OCc1ccncc1 | 94 |
| COC(=O)c1cc2c(c(NO)c1)NCC2 | 236 |
| COc1ccc(/C=N/OC(=O)CN)cc1 | 292 |
| N=C(CCc1ccccc1)OC[N+](=O)[O-] | 385 |
| O=[N+]([O-])N[C@H]1C[C@@H](c2ccccc2)CO1 | 435 |
| N[C@H](C[C@H]1CO1)c1ccc([N+](=O)[O-])cc1 | 481 |

**C6H8O (±0.7 kJ/mol)**

| isomer | enthalpy above the lowest of these (kJ/mol) |
| --- | --- |
| O=C/C=C/C1CC1 | 0 |
| O=C/C=C\C1CC1 | 7 |